# Conformers of C=C[C@@H](OC/C=C/C=O)SC (computed, isolated molecules, atoms numbered as in the SMILES, hydrogens last, machine-learned potential, ±0.1 kcal/mol)

conformer: shape, relative energy (kcal/mol)
- 1: C1-C2-C3-O4 -6°; C2-C3-O4-C5 -168°; C3-O4-C5-C6 69°; O4-C5-C6-C7 -127°; C6-C7-C8-O9 179°, 0.00
- 2: C1-C2-C3-O4 133°; C2-C3-O4-C5 -168°; C3-O4-C5-C6 180°; O4-C5-C6-C7 1°; C6-C7-C8-O9 -180°, 1.00
- 3: C1-C2-C3-O4 -5°; C2-C3-O4-C5 -166°; C3-O4-C5-C6 -174°; O4-C5-C6-C7 2°; C6-C7-C8-O9 -1°, 1.02
- 4: C1-C2-C3-O4 134°; C2-C3-O4-C5 -165°; C3-O4-C5-C6 -178°; O4-C5-C6-C7 2°; C6-C7-C8-O9 -179°, 1.80
- 5: C1-C2-C3-O4 122°; C2-C3-O4-C5 -75°; C3-O4-C5-C6 -180°; O4-C5-C6-C7 -1°; C6-C7-C8-O9 -180°, 1.94